Bond strengths (computed, gas phase, 298.15 K, some bonds left out, from a machine-learned potential, ±0.02 eV)

O=C(C=CCO)B(O)O

| bond | radicals formed | bond dissociation enthalpy (eV) |
| --- | --- | --- |
| C-C | O=[C]B(O)O + [CH]=CCO | 4.054 |
| C-C | [CH]=CC(=O)B(O)O + [CH2]O | 4.258 |
| C-O | [CH2]C=CC(=O)B(O)O + hydroxyl radical ([OH]) | 3.283 |
| C-B | O=[C]C=CCO + O[B]O | 4.027 |
| B-O | O=C([B]O)C=CCO + hydroxyl radical ([OH]) | 6.590 |
| C-H | O=C([C]=CCO)B(O)O + hydrogen atom ([H]) | 4.655 |
| C-H | O=C(C=[C]CO)B(O)O + hydrogen atom ([H]) | 4.793 |
| C-H | O=C(C=C[CH]O)B(O)O + hydrogen atom ([H]) | 3.251 |
| O-H | [O]CC=CC(=O)B(O)O + hydrogen atom ([H]) | 4.613 |

C=CCC=CC(C)=O

| bond | radicals formed | bond dissociation enthalpy (eV) |
| --- | --- | --- |
| C-C | vinyl radical ([CH]=C) + [CH2]C=CC(C)=O | 3.606 |
| C-C | allyl radical ([CH2]C=C) + [CH]=CC(C)=O | 3.749 |
| C-C | [CH]=CCC=C + acetyl radical (C[C]=O) | 4.190 |
| C-C | C=CCC=C[C]=O + methyl radical ([CH3]) | 3.644 |
| C-H | [CH]=CCC=CC(C)=O + hydrogen atom ([H]) | 4.826 |
| C-H | C=[C]CC=CC(C)=O + hydrogen atom ([H]) | 4.698 |
| C-H | C=C[CH]C=CC(C)=O + hydrogen atom ([H]) | 3.274 |
| C-H | C=CC[C]=CC(C)=O + hydrogen atom ([H]) | 4.670 |
| C-H | C=CCC=[C]C(C)=O + hydrogen atom ([H]) | 4.769 |
| C-H | [CH2]C(=O)C=CCC=C + hydrogen atom ([H]) | 4.204 |

CCCC(C)SC

| bond | radicals formed | bond dissociation enthalpy (eV) |
| --- | --- | --- |
| C-C | methyl radical ([CH3]) + [CH2]CC(C)SC | 3.863 |
| C-C | ethyl radical ([CH2]C) + [CH2]C(C)SC | 3.775 |
| C-C | [CH2]CC + C[CH]SC | 3.530 |
| C-C | CCC[CH]SC + methyl radical ([CH3]) | 3.554 |
| C-S | C[CH]CCC + C[S] | 3.095 |
| C-S | CCCC(C)[S] + methyl radical ([CH3]) | 3.169 |
| C-H | [CH2]CCC(C)SC + hydrogen atom ([H]) | 4.395 |
| C-H | C[CH]CC(C)SC + hydrogen atom ([H]) | 4.264 |
| C-H | CC[CH]C(C)SC + hydrogen atom ([H]) | 4.241 |
| C-H | CCC[C](C)SC + hydrogen atom ([H]) | 3.973 |
| C-H | [CH2]C(CCC)SC + hydrogen atom ([H]) | 4.354 |
| C-H | [CH2]SC(C)CCC + hydrogen atom ([H]) | 4.031 |

CC(=O)c1cccc(C(C)C)c1

| bond | radicals formed | bond dissociation enthalpy (eV) |
| --- | --- | --- |
| C-C | methyl radical ([CH3]) + CC(C)c1cccc([C]=O)c1 | 3.680 |
| C-C | acetyl radical (C[C]=O) + CC(C)c1c[c]ccc1 | 4.244 |
| C-C | CC(=O)c1c[c]ccc1 + isopropyl radical (C[CH]C) | 4.383 |
| C-C | C[CH]c1cccc(C(C)=O)c1 + methyl radical ([CH3]) | 3.332 |
| C-H | [CH2]C(=O)c1cccc(C(C)C)c1 + hydrogen atom ([H]) | 4.191 |
| C-H | CC(=O)c1[c]ccc(C(C)C)c1 + hydrogen atom ([H]) | 4.860 |
| C-H | CC(=O)c1c[c]cc(C(C)C)c1 + hydrogen atom ([H]) | 4.886 |
| C-H | CC(=O)c1cc[c]c(C(C)C)c1 + hydrogen atom ([H]) | 4.864 |
| C-H | C[C](C)c1cccc(C(C)=O)c1 + hydrogen atom ([H]) | 3.769 |
| C-H | [CH2]C(C)c1cccc(C(C)=O)c1 + hydrogen atom ([H]) | 4.408 |
| C-H | CC(=O)c1[c]c(C(C)C)ccc1 + hydrogen atom ([H]) | 4.822 |

O=C(OCS)C(O)O

| bond | radicals formed | bond dissociation enthalpy (eV) |
| --- | --- | --- |
| C-O | O=[C]C(O)O + [O]CS | 4.353 |
| C-S | [CH2]OC(=O)C(O)O + sulfanyl radical ([SH]) | 3.241 |
| C-C | O=[C]OCS + O[CH]O | 3.942 |
| C-O | O=C([CH]O)OCS + hydroxyl radical ([OH]) | 3.655 |
| C-H | O=C(O[CH]S)C(O)O + hydrogen atom ([H]) | 4.219 |
| S-H | O=C(OC[S])C(O)O + hydrogen atom ([H]) | 3.811 |
| C-H | O=C(OCS)[C](O)O + hydrogen atom ([H]) | 3.626 |
| O-H | [O]C(O)C(=O)OCS + hydrogen atom ([H]) | 4.647 |

CC(C)(C)c1ncccc1CO

| bond | radicals formed | bond dissociation enthalpy (eV) |
| --- | --- | --- |
| C-C | methyl radical ([CH3]) + C[C](C)c1ncccc1CO | 3.243 |
| C-C | tert-butyl radical (C[C](C)C) + OCc1[c]nccc1 | 3.896 |
| C-C | CC(C)(C)c1[c]cccn1 + [CH2]O | 4.005 |
| C-O | [CH2]c1cccnc1C(C)(C)C + hydroxyl radical ([OH]) | 3.503 |
| C-H | [CH2]C(C)(C)c1ncccc1CO + hydrogen atom ([H]) | 4.323 |
| C-H | CC(C)(C)c1n[c]ccc1CO + hydrogen atom ([H]) | 4.621 |
| C-H | CC(C)(C)c1nc[c]cc1CO + hydrogen atom ([H]) | 4.907 |
| C-H | CC(C)(C)c1ncc[c]c1CO + hydrogen atom ([H]) | 4.840 |
| C-H | CC(C)(C)c1ncccc1[CH]O + hydrogen atom ([H]) | 3.582 |
| O-H | CC(C)(C)c1ncccc1C[O] + hydrogen atom ([H]) | 4.548 |

CCC=CC(F)(F)F

| bond | radicals formed | bond dissociation enthalpy (eV) |
| --- | --- | --- |
| C-C | methyl radical ([CH3]) + [CH2]C=CC(F)(F)F | 3.304 |
| C-C | ethyl radical ([CH2]C) + [CH]=CC(F)(F)F | 4.472 |
| C-C | [CH]=CCC + F[C](F)F | 4.806 |
| C-F | CCC=C[C](F)F + fluorine atom ([F]) | 5.083 |
| C-H | [CH2]CC=CC(F)(F)F + hydrogen atom ([H]) | 4.428 |
| C-H | C[CH]C=CC(F)(F)F + hydrogen atom ([H]) | 3.681 |
| C-H | CC[C]=CC(F)(F)F + hydrogen atom ([H]) | 4.745 |
| C-H | CCC=[C]C(F)(F)F + hydrogen atom ([H]) | 4.922 |

CC(C)c1cccc(C=CC[N+](=O)[O-])c1

| bond | radicals formed | bond dissociation enthalpy (eV) |
| --- | --- | --- |
| C-C | methyl radical ([CH3]) + C[CH]c1cccc(C=CC[N+](=O)[O-])c1 | 3.322 |
| C-C | isopropyl radical (C[CH]C) + O=[N+]([O-])CC=Cc1c[c]ccc1 | 4.387 |
| C-C | CC(C)c1c[c]ccc1 + [CH]=CC[N+](=O)[O-] | 5.096 |
| C-C | [CH]=Cc1cccc(C(C)C)c1 + [CH2][N+](=O)[O-] | 4.385 |
| C-H | [CH2]C(C)c1cccc(C=CC[N+](=O)[O-])c1 + hydrogen atom ([H]) | 4.406 |
| C-H | C[C](C)c1cccc(C=CC[N+](=O)[O-])c1 + hydrogen atom ([H]) | 3.768 |
| C-H | CC(C)c1[c]ccc(C=CC[N+](=O)[O-])c1 + hydrogen atom ([H]) | 4.873 |
| C-H | CC(C)c1c[c]cc(C=CC[N+](=O)[O-])c1 + hydrogen atom ([H]) | 4.887 |
| C-H | CC(C)c1cc[c]c(C=CC[N+](=O)[O-])c1 + hydrogen atom ([H]) | 4.913 |
| C-H | CC(C)c1cccc([C]=CC[N+](=O)[O-])c1 + hydrogen atom ([H]) | 4.526 |
| C-H | CC(C)c1cccc(C=[C]C[N+](=O)[O-])c1 + hydrogen atom ([H]) | 4.821 |
| C-H | CC(C)c1cccc(C=C[CH][N+](=O)[O-])c1 + hydrogen atom ([H]) | 3.417 |
| C-H | CC(C)c1[c]c(C=CC[N+](=O)[O-])ccc1 + hydrogen atom ([H]) | 4.833 |
| C-N | [CH2]C=Cc1cccc(C(C)C)c1 + O=[N+][O-] | 1.814 |